## Geometry of COC(=O)c1nc(Sc2nnon2)[nH]c1O[C@@H](Cl)Sc1nncs1, C9H6ClN7O4S3, computed (gas phase, Å, at the energy minimum)

Rotational constants (GHz): 0.192, 0.167, 0.103

30
C9H6ClN7O4S3
C 0.8382 0.6337 0.1008
N -0.4680 1.3957 1.7616
S 1.4628 -3.5814 -2.8686
N 1.3925 -2.6681 -0.4968
N -1.9255 -1.9409 1.5542
N 0.7934 -0.3032 1.0771
O 0.1027 3.0599 -1.3890
H 0.2724 1.0798 -2.4140
C 0.0612 1.6906 0.5285
H -0.1427 5.5222 -0.5636
C -1.0616 5.0777 -0.1919
O 1.6112 0.4213 -0.9886
S -0.3967 -0.6913 3.5079
N -2.9371 -2.6815 1.4946
C -1.7212 -1.6460 2.8929
C -0.1917 2.9255 -0.2191
O -3.4045 -2.8925 2.7789
H -1.7266 4.8782 -1.0277
H -1.5386 5.7260 0.5330
C 0.8982 -2.4634 -1.6923
C -0.0259 0.1953 2.0479
H 3.0051 -5.1604 -1.7677
Cl 2.1045 0.0332 -3.4414
H 1.1232 -1.2580 0.9394
C 2.3743 -4.2997 -1.6156
N -2.6119 -2.2092 3.6531
O -0.7769 3.8651 0.5158
N 2.2500 -3.7244 -0.4516
S -0.2514 -1.1987 -2.0763
C 0.8907 0.2143 -2.1812